## Computed proton affinities (isolated molecules, 298.15 K, from a machine-learned potential, ±0.5 kcal/mol)

### CN(C)c1cc2ccc([N+](=O)[O-])cc2o1

ion formed	atom	proton affinity (kcal/mol)
C[NH+](C)c1cc2ccc([N+](=O)[O-])cc2o1	N	207.2

### FC(F)C1NCCO1

ion formed	atom	proton affinity (kcal/mol)
FC(F)C1[NH2+]CCO1	N	212.9

### N#Cc1cc(O)n[nH]1

ion formed	atom	proton affinity (kcal/mol)
N#Cc1cc(O)[nH+][nH]1	N	199.5
[NH+]#Cc1cc(O)n[nH]1	N	184.7
N#Cc1cc([OH2+])n[nH]1	O	162.9

### CC(=O)OC(C)C#N

ion formed	atom	proton affinity (kcal/mol)
CC(=[OH+])OC(C)C#N	O	188.7

### CSC(O)C(=O)OCCl

ion formed	atom	proton affinity (kcal/mol)
C[SH+]C(O)C(=O)OCCl	S	194.8
CSC(O)C(=[OH+])OCCl	O	194.7
CSC([OH2+])C(=O)OCCl	O	187.4
CSC(O)C(=O)[OH+]CCl	O	176.4

### N=CC=CCC(=O)O

ion formed	atom	proton affinity (kcal/mol)
[NH2+]=CC=CCC(=O)O	N	225.0

### NC(=O)c1ccn[nH]1

ion formed	atom	proton affinity (kcal/mol)
NC(=O)c1cc[nH+][nH]1	N	211.7
NC(=[OH+])c1ccn[nH]1	O	201.4

### CC(=O)Oc1ccc(S(C)(=O)=O)o1

ion formed	atom	proton affinity (kcal/mol)
CC(=O)Oc1ccc(S(C)(=O)=[OH+])o1	O	197.5
CC(=[OH+])Oc1ccc(S(C)(=O)=O)o1	O	189.3